Calculated molecules in contact (gas phase, best geometry found, against the relaxed molecules far apart, from a machine-learned potential, ±0.4 kJ/mol)

pair                   binding energy (kJ/mol)  closest contact
O=C(O)/C=C/F with C=O  40.2                     H···O 1.77 Å